Bond lengths and angles, calculated (gas phase, atoms numbered as in the SMILES, hydrogens last)

COc1nc(Br)co1:

| bond | length (Å) |
| --- | --- |
| C1-O2 | 1.434 |
| O2-C3 | 1.315 |
| C3:N4 | 1.294 |
| N4:C5 | 1.388 |
| C5-Br6 | 1.856 |
| C5:C7 | 1.345 |
| C7:O8 | 1.382 |
| O8:C3 | 1.339 |
| C1-H9 | 1.087 |
| C1-H10 | 1.087 |
| C1-H11 | 1.083 |
| C7-H12 | 1.071 |

| angle | value (degrees) |
| --- | --- |
| C1-O2-C3 | 113.7 |
| O2-C3-N4 | 128.9 |
| O2-C3-O8 | 114.7 |
| N4-C3-O8 | 116.4 |
| C3-N4-C5 | 102.3 |
| N4-C5-Br6 | 121.6 |
| N4-C5-C7 | 110.7 |
| Br6-C5-C7 | 127.7 |
| C5-C7-O8 | 106.9 |
| C7-O8-C3 | 103.6 |

CC(=O)[C@@H]1CC[C@@]1(CC(C)(C)C)C(F)(F)F:

| bond | length (Å) |
| --- | --- |
| C1-C2 | 1.506 |
| C2=O3 | 1.212 |
| C2-C4 | 1.511 |
| C4-C5 | 1.535 |
| C5-C6 | 1.540 |
| C6-C7 | 1.554 |
| C7-C8 | 1.536 |
| C8-C9 | 1.547 |
| C9-C10 | 1.527 |
| C9-C11 | 1.530 |
| C9-C12 | 1.532 |
| C7-C13 | 1.511 |
| C13-F14 | 1.342 |
| C13-F15 | 1.340 |
| C13-F16 | 1.343 |
| C7-C4 | 1.581 |
| C1-H17 | 1.090 |
| C1-H18 | 1.085 |
| C1-H19 | 1.091 |
| C4-H20 | 1.089 |
| C5-H21 | 1.087 |
| C5-H22 | 1.086 |
| C6-H23 | 1.084 |
| C6-H24 | 1.088 |
| C8-H25 | 1.094 |
| C8-H26 | 1.094 |
| C10-H27 | 1.091 |
| C10-H28 | 1.088 |
| C10-H29 | 1.091 |
| C11-H30 | 1.091 |
| C11-H31 | 1.091 |
| C11-H32 | 1.085 |
| C12-H33 | 1.091 |
| C12-H34 | 1.091 |
| C12-H35 | 1.090 |

| angle | value (degrees) |
| --- | --- |
| C1-C2-O3 | 122.2 |
| C1-C2-C4 | 116.4 |
| O3-C2-C4 | 121.4 |
| C2-C4-C5 | 118.5 |
| C2-C4-C7 | 117.7 |
| C5-C4-C7 | 88.7 |
| C4-C5-C6 | 89.2 |
| C5-C6-C7 | 89.4 |
| C6-C7-C8 | 114.7 |
| C6-C7-C13 | 113.6 |
| C6-C7-C4 | 87.1 |
| C8-C7-C13 | 115.1 |
| C8-C7-C4 | 109.9 |
| C13-C7-C4 | 113.2 |

CC(=O)[C@@H]1CC[C@]1(CC(C)(C)C)C(F)(F)F:

| bond | length (Å) |
| --- | --- |
| C1-C2 | 1.507 |
| C2=O3 | 1.210 |
| C2-C4 | 1.514 |
| C4-C5 | 1.534 |
| C5-C6 | 1.542 |
| C6-C7 | 1.557 |
| C7-C8 | 1.534 |
| C8-C9 | 1.544 |
| C9-C10 | 1.527 |
| C9-C11 | 1.532 |
| C9-C12 | 1.530 |
| C7-C13 | 1.515 |
| C13-F14 | 1.343 |
| C13-F15 | 1.342 |
| C13-F16 | 1.339 |
| C7-C4 | 1.579 |
| C1-H17 | 1.091 |
| C1-H18 | 1.088 |
| C1-H19 | 1.085 |
| C4-H20 | 1.093 |
| C5-H21 | 1.086 |
| C5-H22 | 1.086 |
| C6-H23 | 1.087 |
| C6-H24 | 1.087 |
| C8-H25 | 1.094 |
| C8-H26 | 1.095 |
| C10-H27 | 1.088 |
| C10-H28 | 1.091 |
| C10-H29 | 1.091 |
| C11-H30 | 1.090 |
| C11-H31 | 1.091 |
| C11-H32 | 1.091 |
| C12-H33 | 1.091 |
| C12-H34 | 1.085 |
| C12-H35 | 1.091 |

| angle | value (degrees) |
| --- | --- |
| C1-C2-O3 | 122.0 |
| C1-C2-C4 | 117.0 |
| O3-C2-C4 | 120.9 |
| C2-C4-C5 | 118.6 |
| C2-C4-C7 | 122.9 |
| C5-C4-C7 | 90.0 |
| C4-C5-C6 | 89.1 |
| C5-C6-C7 | 90.5 |
| C6-C7-C8 | 118.3 |
| C6-C7-C13 | 109.9 |
| C6-C7-C4 | 86.9 |
| C8-C7-C13 | 114.5 |
| C8-C7-C4 | 112.0 |
| C13-C7-C4 | 112.2 |

CN(C[C@@H](O)C[Si](C)(C)C)c1cccnc1:

| bond | length (Å) |
| --- | --- |
| C1-N2 | 1.451 |
| N2-C3 | 1.463 |
| C3-C4 | 1.521 |
| C4-O5 | 1.421 |
| C4-C6 | 1.516 |
| C6-Si7 | 1.887 |
| Si7-C8 | 1.864 |
| Si7-C9 | 1.871 |
| Si7-C10 | 1.869 |
| N2-C11 | 1.404 |
| C11:C12 | 1.400 |
| C12:C13 | 1.383 |
| C13:C14 | 1.392 |
| C14:N15 | 1.330 |
| N15:C16 | 1.336 |
| C16:C11 | 1.400 |
| C1-H17 | 1.088 |
| C1-H18 | 1.097 |
| C1-H19 | 1.087 |
| C3-H20 | 1.097 |
| C3-H21 | 1.088 |
| C4-H22 | 1.098 |
| O5-H23 | 0.965 |
| C6-H24 | 1.095 |
| C6-H25 | 1.095 |
| C8-H26 | 1.089 |
| C8-H27 | 1.091 |
| C8-H28 | 1.091 |
| C9-H29 | 1.091 |
| C9-H30 | 1.091 |
| C9-H31 | 1.091 |
| C10-H32 | 1.091 |
| C10-H33 | 1.091 |
| C10-H34 | 1.092 |
| C12-H35 | 1.082 |
| C13-H36 | 1.081 |
| C14-H37 | 1.082 |
| C16-H38 | 1.080 |

| angle | value (degrees) |
| --- | --- |
| C1-N2-C3 | 112.5 |
| C1-N2-C11 | 116.7 |
| C3-N2-C11 | 117.1 |
| N2-C3-C4 | 111.1 |
| C3-C4-O5 | 109.0 |
| C3-C4-C6 | 112.2 |
| O5-C4-C6 | 108.6 |
| C4-C6-Si7 | 114.7 |
| C6-Si7-C8 | 111.0 |
| C6-Si7-C9 | 107.5 |
| C6-Si7-C10 | 108.8 |
| C8-Si7-C9 | 109.5 |
| C8-Si7-C10 | 110.3 |
| C9-Si7-C10 | 109.7 |

C#Cc1cccc(/C=C/CC(F)(F)F)c1:

| bond | length (Å) |
| --- | --- |
| C1#C2 | 1.207 |
| C2-C3 | 1.431 |
| C3:C4 | 1.396 |
| C4:C5 | 1.390 |
| C5:C6 | 1.387 |
| C6:C7 | 1.400 |
| C7-C8 | 1.468 |
| C8=C9 | 1.336 |
| C9-C10 | 1.495 |
| C10-C11 | 1.508 |
| C11-F12 | 1.336 |
| C11-F13 | 1.340 |
| C11-F14 | 1.339 |
| C7:C15 | 1.394 |
| C15:C3 | 1.398 |
| C1-H16 | 1.062 |
| C4-H17 | 1.080 |
| C5-H18 | 1.081 |
| C6-H19 | 1.081 |
| C8-H20 | 1.085 |
| C9-H21 | 1.083 |
| C10-H22 | 1.091 |
| C10-H23 | 1.089 |
| C15-H24 | 1.082 |

| angle | value (degrees) |
| --- | --- |
| C1-C2-C3 | 180.0 |
| C2-C3-C4 | 120.5 |
| C2-C3-C15 | 120.1 |
| C4-C3-C15 | 119.4 |
| C3-C4-C5 | 119.7 |
| C4-C5-C6 | 120.6 |
| C5-C6-C7 | 120.5 |
| C6-C7-C8 | 122.9 |
| C6-C7-C15 | 118.6 |
| C8-C7-C15 | 118.5 |
| C7-C8-C9 | 126.3 |
| C8-C9-C10 | 122.8 |
| C9-C10-C11 | 112.4 |
| C10-C11-F12 | 112.2 |

O=C(CF)CCF:

| bond | length (Å) |
| --- | --- |
| O1=C2 | 1.210 |
| C2-C3 | 1.516 |
| C3-F4 | 1.380 |
| C2-C5 | 1.502 |
| C5-C6 | 1.509 |
| C6-F7 | 1.388 |
| C3-H8 | 1.089 |
| C3-H9 | 1.089 |
| C5-H10 | 1.092 |
| C5-H11 | 1.092 |
| C6-H12 | 1.088 |
| C6-H13 | 1.087 |

| angle | value (degrees) |
| --- | --- |
| O1-C2-C3 | 118.7 |
| O1-C2-C5 | 123.3 |
| C3-C2-C5 | 118.0 |
| C2-C3-F4 | 111.6 |
| C2-C5-C6 | 111.6 |
| C5-C6-F7 | 108.6 |